Reaction enthalpies from bond strengths, computed (isolated molecules, 298.15 K, bond dissociation enthalpies in kcal/mol, ±0.5 kcal/mol):

O=C(CCO)OC(=O)CCO + hydrogen fluoride (F) -> O=C(CF)OC(=O)CCO + methanol (CO): ΔH 21.7 kcal/mol
  broken: C-C in O=C(CCO)OC(=O)CCO 85.9, F-H in hydrogen fluoride (F) 136.3
  formed: C-F in O=C(CF)OC(=O)CCO 104.5, C-H in methanol (CO) 96.0

O=C(CCO)OC(=O)Cc1ccccc1 + hydrogen bromide (Br) -> O=C(CBr)OC(=O)Cc1ccccc1 + methanol (CO): ΔH 13.0 kcal/mol
  broken: C-C in O=C(CCO)OC(=O)Cc1ccccc1 84.7, Br-H in hydrogen bromide (Br) 87.2
  formed: C-Br in O=C(CBr)OC(=O)Cc1ccccc1 62.9, C-H in methanol (CO) 96.0

O=C(CO)OC(=O)CCl + hydrogen fluoride (F) -> FCCl + O=COC(=O)CO: ΔH 13.4 kcal/mol
  broken: C-C in O=C(CO)OC(=O)CCl 85.0, F-H in hydrogen fluoride (F) 136.3
  formed: C-F in FCCl 109.7, C-H in O=COC(=O)CO 98.2

O=C(CS)OC(=O)CCCO + methane (C) -> CCS + O=COC(=O)CCCO: ΔH 5.5 kcal/mol
  broken: C-C in O=C(CS)OC(=O)CCCO 82.1, C-H in methane (C) 104.7
  formed: C-C in CCS 83.7, C-H in O=COC(=O)CCCO 97.6